**Calculated reaction energies (gas phase, 298.15 K, ±3 kJ/mol)**

reaction	type	heat of reaction (kJ/mol)	ΔG (kJ/mol)
CCC1CCCCC1C(=O)OC + ClCl = CCC1CCCCC1(Cl)C(=O)OC + Cl	chlorination of a saturated carbon	-112	-107
CCC1CCCCC1C(F)(F)F + C = CC + CC1CCCCC1C(F)(F)F	exchange of groups with methane	6	1
CCC1CCCCC1C1CC1 + ClCl = CCC1CCCCC1C1(Cl)CC1 + Cl	chlorination of a saturated carbon	-130	-126